Tautomers, calculated (isolated molecules, 298.15 K, from a machine-learned potential, ±2 kJ/mol):

tautomer A: tautomer B; ΔH (A to B) (kJ/mol); ΔG (A to B) (kJ/mol); B at equilibrium (%)
CC1C=C(O)N(C2CC2)CC1: CC1CCN(C2CC2)C(=O)C1; -95; -96; >99